**Reaction energies (computed, isolated molecules, 298.15 K, from a machine-learned potential, ±3 kJ/mol)**

reaction: type; heat of reaction (kJ/mol)
- CC(=O)NCOC(Cl)Cc1cccs1 ⇌ CC(=O)NCOC=Cc1cccs1 + Cl: reverse of the addition of hydrogen chloride to the C=C bond; 51.7
- CC(=O)NC(Cl)OC=Cc1cccs1 + Cl ⇌ CC(=O)NCOC=Cc1cccs1 + ClCl: reverse of the chlorination of a saturated carbon; 117.1
- CC(=O)NCOC(Br)C(Br)c1cccs1 ⇌ CC(=O)NCOC=Cc1cccs1 + BrBr: reverse of the addition of bromine to the C=C bond; 91.0
- CC(=O)O + NCOC=Cc1cccs1 ⇌ CC(=O)NCOC=Cc1cccs1 + O: reverse of the hydrolysis of the C(=O)-N bond; -19.0
- CC(=O)OCOC1CC=CCC1P(C)C ⇌ CC(=O)OCOC=CP(C)C + C=CC=C: reverse of the Diels-Alder reaction with 1,3-butadiene; 150.0
- CC(=O)OCOC(Br)C(Br)P(C)C ⇌ CC(=O)OCOC=CP(C)C + BrBr: reverse of the addition of bromine to the C=C bond; 104.3
- CC(=O)OCOCC(Br)P(C)C ⇌ CC(=O)OCOC=CP(C)C + Br: reverse of the addition of hydrogen bromide to the C=C bond; 54.8
- CC(=O)OCOCCP(C)C ⇌ CC(=O)OCOC=CP(C)C + [H][H]: reverse of the hydrogenation of the C=C bond; 101.6
- CC=COC[N+](=O)[O-] + CCC ⇌ CC(C)C=COC[N+](=O)[O-] + C: reverse of the exchange of groups with methane; -18.2
- CC(C)CC(Br)OC[N+](=O)[O-] ⇌ CC(C)C=COC[N+](=O)[O-] + Br: reverse of the addition of hydrogen bromide to the C=C bond; 78.7
- CC(C)CCOC[N+](=O)[O-] ⇌ CC(C)C=COC[N+](=O)[O-] + [H][H]: reverse of the hydrogenation of the C=C bond; 119.6
- CC(C)C(Br)C(Br)OC[N+](=O)[O-] ⇌ CC(C)C=COC[N+](=O)[O-] + BrBr: reverse of the addition of bromine to the C=C bond; 116.5
- CC=COC(Cl)C#N + Cl ⇌ CC=COCC#N + ClCl: reverse of the chlorination of a saturated carbon; 107.4
- CCCOCC#N ⇌ CC=COCC#N + [H][H]: reverse of the hydrogenation of the C=C bond; 114.7
- CCC(Cl)OCC#N ⇌ CC=COCC#N + Cl: reverse of the addition of hydrogen chloride to the C=C bond; 72.0
- CCC(Br)OCC#N ⇌ CC=COCC#N + Br: reverse of the addition of hydrogen bromide to the C=C bond; 78.0